Bonds broken and formed (computed, isolated molecules, 298.15 K, bond dissociation enthalpies in kJ/mol, from a machine-learned potential, ±2 kJ/mol)

CSC1CNCNC1F + hydrogen, [H][H] → hydrogen fluoride, F + CSC1CNCNC1; broken F-C in CSC1CNCNC1F 471.8, H-H in hydrogen, [H][H] 435.4; formed F-H in hydrogen fluoride, F 570.3, C-H in CSC1CNCNC1 385.7; ΔH 907.2 - 956.0 = -48.8 kJ/mol